## Computed bond dissociation enthalpies (isolated molecules, 298.15 K, some bonds left out, ±0.02 eV)

### C1OCC2CCC2O1

bond: radicals formed; bond dissociation enthalpy (eV)
- C-H: [CH]1OCOC2CCC12 + [H]; 4.104
- C-H: [CH]1OCC2CCC2O1 + [H]; 4.174
- C-H: C1OCC2CC[C]2O1 + [H]; 4.254
- C-H: C1OC[C]2CCC2O1 + [H]; 4.409
- C-H: [CH]1CC2COCOC12 + [H]; 4.419
- C-H: [CH]1CC2OCOCC12 + [H]; 4.436

### C1OCC2CCSC2O1

- C-H: [CH]1CC2COCOC2S1 + [H]; 3.998
- C-H: C1OCC2CCS[C]2O1 + [H]; 4.079
- C-H: [CH]1OCOC2SCCC12 + [H]; 4.162
- C-H: [CH]1OCC2CCSC2O1 + [H]; 4.178
- C-H: [CH]1CSC2OCOCC12 + [H]; 4.294
- C-H: C1OC[C]2CCSC2O1 + [H]; 4.361

### C=C(C(C)=O)C1CCC1

- C-C: C=C([C]=O)C1CCC1 + [CH3]; 3.596
- C-H: C=C([C]1CCC1)C(C)=O + [H]; 3.661
- C-C: C=[C]C1CCC1 + C[C]=O; 3.975
- C-H: [CH2]C(=O)C(=C)C1CCC1 + [H]; 4.137
- C-H: C=C(C(C)=O)C1[CH]CC1 + [H]; 4.291
- C-C: C=[C]C(C)=O + [CH]1CCC1; 4.317
- C-H: C=C(C(C)=O)C1C[CH]C1 + [H]; 4.345
- C-H: [CH]=C(C(C)=O)C1CCC1 + [H]; 4.792

### C=C(C(N)=O)C1CCC1

- C-H: C=C([C]1CCC1)C(N)=O + [H]; 3.689
- C-C: C=[C]C1CCC1 + N[C]=O; 4.142
- C-N: C=C([C]=O)C1CCC1 + [NH2]; 4.212
- C-H: C=C(C(N)=O)C1[CH]CC1 + [H]; 4.355
- C-H: C=C(C(N)=O)C1C[CH]C1 + [H]; 4.361
- C-C: C=[C]C(N)=O + [CH]1CCC1; 4.390
- C-H: [CH]=C(C(N)=O)C1CCC1 + [H]; 4.774
- N-H: C=C(C([NH])=O)C1CCC1 + [H]; 4.790

### C=C(C)c1nnon1

- C-H: [CH2]C(=C)c1nnon1 + [H]; 3.907
- C-C: C=[C]c1nnon1 + [CH3]; 4.535
- C-H: [CH]=C(C)c1nnon1 + [H]; 4.926
- C-C: C=[C]C + [c]1nnon1; 5.522

### C=C(C=O)c1nnno1

- C-H: C=C([C]=O)c1nnno1 + [H]; 4.008
- C-H: [CH]=C(C=O)c1nnno1 + [H]; 4.954